**Conformers of N#CC[C@@H](CN)[C@@H]1CO1, calculated (isolated molecules, atoms numbered as in the SMILES, hydrogens last, machine-learned potential, ±0.4 kJ/mol)**

| conformer | shape | energy above the lowest (kJ/mol) |
| --- | --- | --- |
| 1 | C2-C3-C4-C5 -61°; C3-C4-C5-N6 -59°; C4-C5-N6-H15 165°; C3-C4-C7-C8 142° | 0.00 |
| 2 | C2-C3-C4-C5 55°; C3-C4-C5-N6 54°; C4-C5-N6-H15 156°; C3-C4-C7-C8 137° | 1.13 |
| 3 | C2-C3-C4-C5 160°; C3-C4-C5-N6 51°; C4-C5-N6-H15 61°; C3-C4-C7-C8 17°; hydrogen bond N6-H···O9 2.30 Å | 2.02 |
| 4 | C2-C3-C4-C5 -58°; C3-C4-C5-N6 -173°; C4-C5-N6-H15 72°; C3-C4-C7-C8 137° | 3.97 |
| 5 | C2-C3-C4-C5 64°; C3-C4-C5-N6 -174°; C4-C5-N6-H15 -56°; C3-C4-C7-C8 137° | 5.93 |